# Computed geometry and vibrations (gas phase, Å, at the energy minimum)

## OC[C@@H]1CCC=C1C1CC1, C9H14O

Vibrational wavenumbers, cm⁻¹: 60, 73, 117, 164, 186, 237, 283, 301, 335, 428, 507, 551, 661, 684, 782, 805, 822, 833, 862, 896, 914, 919, 958, 986, 1012, 1028, 1052, 1084, 1086, 1099, 1127, 1138, 1162, 1183, 1208, 1217, 1233, 1247, 1284, 1302, 1332, 1340, 1364, 1397, 1423, 1434, 1468, 1490, 1508, 1512, 1513, 1697, 2987, 3014, 3024, 3061, 3076, 3094, 3114, 3133, 3149, 3155, 3189, 3227, 3246, 3827
Zero-point energy: 133.8 kcal/mol
Entropy at 298.15 K (vibrations below 60 cm^-1 counted as 60): 410.3 J/(mol K)
Rotational constants (GHz): 1.809, 1.187, 0.835

24
C9H14O
H 3.2150 0.0754 0.1227
H -0.6066 1.4828 -1.3293
C 0.0752 -0.4907 0.2589
H -2.6021 -0.6820 -1.9495
C -1.5730 -0.8946 -1.7029
C 1.5804 1.1623 1.1135
C 2.3532 -0.1207 0.7612
H 1.7447 1.9093 0.3370
H 1.5489 -1.8920 -0.4265
O -0.4873 2.2572 -0.7743
H -2.0308 -0.9584 0.4463
C -0.8135 1.8763 0.5517
H -0.7025 2.7762 1.1556
H -0.8355 -0.4437 -2.3527
C -1.1982 -1.0508 -0.2402
H -0.2681 0.5361 2.1008
H -2.0357 -2.9528 -1.0071
C 1.3112 -0.9706 0.0874
H -1.8604 1.5622 0.6119
H -0.2886 -2.6792 -1.4349
H 2.7308 -0.6253 1.6549
H 1.8840 1.5921 2.0665
C -1.2325 -2.2456 -1.1432
C 0.0915 0.7766 1.0920

## OCCC1=CCC[C@@H]1C1CC1, C10H16O

Vibrational wavenumbers, cm⁻¹: 52, 79, 98, 112, 154, 202, 259, 265, 318, 355, 389, 438, 470, 564, 584, 680, 772, 811, 832, 838, 866, 889, 894, 926, 943, 950, 991, 1002, 1030, 1049, 1059, 1076, 1088, 1093, 1143, 1155, 1176, 1203, 1206, 1218, 1221, 1228, 1252, 1284, 1295, 1327, 1337, 1360, 1370, 1384, 1430, 1432, 1472, 1478, 1489, 1507, 1517, 1525, 1684, 2973, 3026, 3035, 3041, 3042, 3079, 3093, 3105, 3108, 3138, 3140, 3145, 3180, 3225, 3238, 3784
Zero-point energy: 151.8 kcal/mol
Entropy at 298.15 K (vibrations below 60 cm^-1 counted as 60): 434.1 J/(mol K)
Rotational constants (GHz): 1.253, 0.991, 0.640

27
C10H16O
H 0.2433 -0.2028 2.9086
H -0.0073 -1.4887 -1.8800
C 1.8380 0.5548 1.7065
H -0.0767 -2.5269 1.8206
H 1.0441 0.6781 -1.3782
C -0.7795 -0.0950 -0.4416
H 0.6830 3.0733 -0.7909
C -0.3442 -1.9434 0.9488
C -0.9973 -2.5324 -0.2717
H -0.5046 -3.4373 -0.6276
C 0.3529 0.2749 1.9340
H -1.7580 -1.3429 -1.9697
H 2.2262 1.1687 2.5170
C -0.6476 1.8784 -2.1160
H -0.1819 1.2266 1.9617
C -0.9146 -1.3782 -1.2825
H 2.1596 -1.2581 1.1294
H -0.9291 2.6574 -0.0551
H -0.1057 2.1687 -3.0026
H -1.7721 0.3307 -0.2383
C -0.2199 -0.6123 0.8717
C 0.0308 0.9711 -1.1295
O 2.6051 -0.6353 1.7123
H -2.0339 -2.8020 -0.0513
C -0.1763 2.4200 -0.7929
H -1.7120 1.7512 -2.2533
H 1.9778 1.1016 0.7708

## OCCC1=CCC[C@@H]1c1ccco1, C11H14O2

Vibrational wavenumbers, cm⁻¹: 49, 68, 76, 98, 125, 183, 218, 257, 294, 349, 366, 395, 454, 545, 609, 628, 648, 719, 746, 762, 816, 822, 856, 877, 884, 886, 901, 928, 939, 968, 977, 1026, 1047, 1058, 1064, 1090, 1101, 1156, 1161, 1185, 1203, 1227, 1234, 1246, 1268, 1278, 1309, 1326, 1344, 1363, 1368, 1400, 1420, 1433, 1478, 1488, 1506, 1521, 1551, 1638, 1697, 3023, 3029, 3034, 3051, 3064, 3084, 3089, 3104, 3117, 3189, 3256, 3268, 3293, 3804
Zero-point energy: 144.4 kcal/mol
Entropy at 298.15 K (vibrations below 60 cm^-1 counted as 60): 452.4 J/(mol K)
Rotational constants (GHz): 1.036, 0.807, 0.584

27
C11H14O2
H -1.7260 2.7649 0.2485
C -1.8722 1.7045 0.1418
H 1.9119 1.2753 -1.5773
C 0.6853 0.1934 2.2560
C 1.3728 -0.0904 -0.0230
C 1.6701 0.2155 -1.4568
O 0.1413 -1.4873 -2.3160
H -3.3166 -1.1822 -0.5107
H 0.7832 1.8305 0.8011
H -0.3561 0.5188 -2.1746
C 0.4764 0.7832 0.8395
C 1.7415 -1.1897 0.6415
H 1.4607 0.7707 2.7585
C -2.7624 -0.2947 -0.2694
C -3.0604 1.0245 -0.2846
O -1.4752 -0.4888 0.1384
H 1.9273 -1.5378 2.7786
H 0.8043 0.0557 -3.4201
C -0.9417 0.7470 0.3832
H -0.2186 0.2476 2.8596
H -4.0021 1.4596 -0.5675
H 0.3699 -1.9694 2.0927
H 2.5382 -0.3640 -1.7727
C 1.1853 -1.2440 2.0363
C 0.5036 -0.1227 -2.3893
H 2.3429 -1.9787 0.2099
H -0.1832 -1.6412 -1.4239

## OCC[C@@H]1CCC=C1Br, C7H11BrO

Vibrational wavenumbers, cm⁻¹: 48, 94, 128, 140, 216, 224, 284, 320, 336, 400, 519, 534, 628, 764, 817, 844, 887, 902, 934, 955, 997, 1030, 1070, 1093, 1112, 1135, 1146, 1219, 1231, 1253, 1270, 1323, 1328, 1338, 1363, 1381, 1404, 1424, 1483, 1490, 1507, 1521, 1662, 3017, 3029, 3030, 3033, 3043, 3067, 3086, 3101, 3116, 3218, 3838
Zero-point energy: 106.3 kcal/mol
Entropy at 298.15 K (vibrations below 60 cm^-1 counted as 60): 413.0 J/(mol K)
Rotational constants (GHz): 1.463, 0.722, 0.514

20
C7H11BrO
O -1.7552 -2.3198 0.4488
C 1.1790 0.9113 0.8988
H 0.1264 2.8869 -1.3486
C 1.1317 2.1581 0.4353
H 1.1994 -1.2793 -0.7974
H 1.8302 2.9413 0.6871
C 0.0396 0.0387 0.4410
C -0.5505 0.8997 -0.6948
H -1.6320 0.8063 -0.7649
H -0.8441 2.9173 0.1136
H -1.4032 -2.8103 1.1942
H -0.1230 0.5595 -1.6405
C -0.0869 2.3444 -0.4281
Br 2.4728 0.2714 2.1073
H -0.6799 -0.0584 1.2595
H -0.3700 -3.1575 -0.8510
H 0.9255 -1.8857 0.8270
C 0.4500 -1.3580 -0.0040
C -0.7211 -2.1782 -0.5154
H -1.1887 -1.6877 -1.3679

## OCC[C@@H]1CCC=C1CCl, C8H13ClO

Vibrational wavenumbers, cm⁻¹: 43, 65, 106, 121, 153, 188, 247, 280, 290, 379, 397, 517, 522, 614, 666, 728, 779, 832, 861, 895, 922, 941, 955, 970, 1007, 1032, 1083, 1110, 1135, 1146, 1172, 1201, 1227, 1251, 1259, 1286, 1294, 1328, 1331, 1361, 1372, 1385, 1406, 1426, 1482, 1488, 1493, 1506, 1521, 1694, 3005, 3024, 3026, 3030, 3036, 3054, 3085, 3088, 3101, 3112, 3153, 3188, 3839
Zero-point energy: 124.7 kcal/mol
Entropy at 298.15 K (vibrations below 60 cm^-1 counted as 60): 430.7 J/(mol K)
Rotational constants (GHz): 1.201, 0.874, 0.570

23
C8H13ClO
C 0.2874 -0.0270 0.0547
C -0.3687 1.1865 0.7004
C 0.5067 2.4271 0.6617
C -1.3836 -1.6967 1.2122
H 1.2036 -0.2508 0.6094
O 1.7648 2.2328 1.2905
H 1.5958 0.5888 -1.6055
C -0.5801 -1.2649 0.0432
H -1.9223 -2.6174 1.0129
H -1.3093 1.4100 0.1860
C 0.6102 0.1589 -1.4390
H 1.3954 -1.7709 -2.1131
H -2.0805 -0.9300 1.5407
H 0.7375 2.6968 -0.3678
C 0.4442 -1.2329 -2.0728
H -0.9841 -2.8597 -1.3304
H 0.0617 -1.1880 -3.0921
H 1.6070 1.9996 2.2073
H -0.6189 0.9637 1.7427
C -0.4906 -1.9207 -1.1172
Cl -0.3239 -2.0127 2.6363
H -0.0232 3.2705 1.1130
H -0.1289 0.8370 -1.8730

## OCC[C@@H]1CCC=C1O, C7H12O2

Vibrational wavenumbers, cm⁻¹: 50, 108, 203, 225, 245, 260, 290, 342, 440, 470, 576, 609, 653, 675, 787, 805, 872, 876, 936, 952, 984, 1019, 1056, 1075, 1112, 1128, 1186, 1192, 1218, 1252, 1262, 1288, 1306, 1316, 1336, 1350, 1368, 1396, 1453, 1461, 1476, 1490, 1515, 1526, 1733, 2978, 3013, 3021, 3030, 3040, 3068, 3070, 3081, 3099, 3214, 3640, 3865
Zero-point energy: 115.8 kcal/mol
Entropy at 298.15 K (vibrations below 60 cm^-1 counted as 60): 386.8 J/(mol K)
Rotational constants (GHz): 2.971, 1.180, 0.887

21
C7H12O2
C -0.5754 -0.5419 1.5927
H 2.7476 1.8633 -0.5648
O 1.4023 1.3194 -2.0372
H -0.7484 1.1504 0.2347
H 0.1506 0.0784 -2.1912
C -1.7716 -1.4463 1.2551
H -2.7197 -0.9572 1.4983
H -2.1805 -2.3589 -0.8098
C -0.7845 -0.7412 -0.7504
H 1.8297 -0.4096 -0.1111
H -1.7441 -2.3796 1.8183
O -0.5195 -0.6111 -2.0686
H 0.2730 -1.1692 1.8740
H 1.1184 2.5409 -0.3842
H 1.5038 2.0998 -2.5831
H -0.7678 0.1449 2.4163
C 1.2920 0.4868 0.2075
C -1.6249 -1.6402 -0.2269
C 1.6826 1.6508 -0.6747
C -0.2109 0.1945 0.2923
H 1.6471 0.7261 1.2131